# Car of single atoms of Cl and Na, Na13Cl13, calculated

Start (Å):
Cl -9.68 -0.03 -0.04
Na -6.79 0.01 -0.14
Cl -3.86 0.01 0.04
Na -1.07 0.07 0.08
Cl 1.74 -0.03 -0.01
Na 4.46 0.07 -0.07
Cl 7.37 -0.06 -0.04
Na 9.76 0.66 -0.01
Cl 9.58 3.35 0.03
Na 7.28 3.74 -0.01
Cl 4.57 4.19 -0.03
Na 3.32 6.54 -0.02
Cl 1.13 7.75 -0.02
Na -1.65 7.75 -0.01
Cl -4.11 7.12 -0.03
Na -5.40 4.52 -0.02
Cl -7.88 3.85 0.10
Na -9.56 2.83 -0.03
Cl -3.00 -2.83 0.05
Na -8.52 -2.80 -0.00
Cl -7.11 -5.16 -0.07
Na -4.31 -5.29 -0.01
Cl 8.44 -2.89 -0.05
Na 3.03 -3.03 0.04
Cl 4.46 -5.19 0.05
Na 7.13 -5.36 -0.08

Relaxed: Na13Cl13
Energy released: 835 kJ/mol, ±2%

Relaxed positions (Å):
Cl (-8.51, -0.78, 0.04); Na (-6.18, 0.53, 0.02); Cl (-3.78, 1.37, -0.01); Na (-1.42, 0.29, -0.00); Cl (1.14, 0.57, -0.04); Na (3.67, 1.13, -0.08); Cl (6.00, 0.04, -0.07); Na (8.77, -0.51, -0.05); Cl (9.44, 1.97, -0.06); Na (6.99, 2.51, -0.08); Cl (4.59, 3.62, -0.10); Na (3.14, 5.68, -0.08); Cl (1.18, 7.22, -0.06); Na (-1.30, 6.90, -0.04); Cl (-3.65, 6.06, -0.02); Na (-4.80, 3.83, -0.01); Cl (-7.32, 2.91, 0.01); Na (-9.46, 1.61, 0.04); Cl (-1.38, -2.34, 0.05); Na (-7.92, -3.27, 0.05); Cl (-5.71, -4.37, 0.09); Na (-3.22, -4.04, 0.09); Cl (8.43, -3.02, -0.01); Na (1.27, -2.08, 0.01); Cl (3.42, -3.34, -0.01); Na (5.91, -2.68, -0.03)

Heated to 2200 K, 1.5 ps at each temperature: Na9Cl9, Na3Cl3 and NaCl